## Conformers of N#CC[C@H](O)CC(F)(F)F, computed (gas phase, atoms numbered as in the SMILES, hydrogens last, machine-learned potential, ±0.004 eV)

conformer	shape	ΔE (eV)
1	C2-C3-C4-O5 -177°; C3-C4-O5-H14 -179°; C3-C4-C6-C7 -169°; C4-C6-C7-F8 -177°	0.000
2	C2-C3-C4-O5 -57°; C3-C4-O5-H14 62°; C3-C4-C6-C7 -68°; C4-C6-C7-F8 -52°	0.021
3	C2-C3-C4-O5 63°; C3-C4-O5-H14 -61°; C3-C4-C6-C7 -65°; C4-C6-C7-F8 -170°	0.026
4	C2-C3-C4-O5 64°; C3-C4-O5-H14 -70°; C3-C4-C6-C7 -175°; C4-C6-C7-F8 -72°	0.064
5	C2-C3-C4-O5 -63°; C3-C4-O5-H14 174°; C3-C4-C6-C7 -168°; C4-C6-C7-F8 62°	0.065

16
N#CC[C@H](O)CC(F)(F)F conformer 1, 0.000 eV
N -2.1823 0.7680 -2.4403
C -1.9218 0.8695 -1.3189
C -1.5454 0.9683 0.0884
C -0.4998 -0.0733 0.4767
O -0.3197 0.1160 1.8654
C 0.7924 0.1256 -0.3087
C 1.7504 -1.0239 -0.1604
F 2.8985 -0.7921 -0.7952
F 2.0567 -1.2630 1.1320
F 1.2407 -2.1597 -0.6467
H -2.4269 0.8251 0.7103
H -1.1552 1.9660 0.2897
H -0.9016 -1.0691 0.2688
H 0.3399 -0.5060 2.1803
H 1.2918 1.0314 0.0327
H 0.5820 0.2174 -1.3741

16
N#CC[C@H](O)CC(F)(F)F conformer 2, 0.021 eV
N 2.2933 -2.6365 -1.1144
C 1.8169 -1.7846 -0.4946
C 1.1557 -0.6829 0.2019
C -0.0285 -0.1870 -0.6371
O 0.4013 0.2053 -1.9249
C -0.6834 1.0574 -0.0598
C -1.3985 0.8522 1.2469
F -2.2678 -0.1645 1.1883
F -0.5549 0.5849 2.2572
F -2.0829 1.9448 1.5912
H 1.8722 0.1266 0.3412
H 0.8280 -1.0255 1.1811
H -0.7685 -0.9883 -0.7084
H 0.7808 -0.5579 -2.3706
H -1.4204 1.4117 -0.7774
H 0.0566 1.8444 0.0793

16
N#CC[C@H](O)CC(F)(F)F conformer 3, 0.026 eV
N -0.9677 -2.7422 0.8629
C -1.0514 -1.8613 0.1184
C -1.0303 -0.7382 -0.8176
C 0.3652 -0.1018 -0.8431
O 1.3212 -1.0290 -1.3104
C 0.8204 0.4685 0.4980
C 0.0133 1.6369 0.9963
F 0.5988 2.2119 2.0481
F -0.1319 2.5793 0.0536
F -1.2215 1.2790 1.3803
H -1.7926 -0.0167 -0.5319
H -1.2579 -1.1104 -1.8147
H 0.3488 0.6950 -1.5840
H 1.3390 -1.7828 -0.7117
H 1.8465 0.8115 0.3837
H 0.8002 -0.2999 1.2722

16
N#CC[C@H](O)CC(F)(F)F conformer 4, 0.064 eV
N -1.5716 0.2067 -2.7788
C -0.5953 -0.1779 -2.2931
C 0.5897 -0.6582 -1.5838
C 0.3447 -0.6606 -0.0682
O -0.6824 -1.5608 0.2705
C 0.0929 0.7526 0.4421
C -0.0363 0.8441 1.9415
F -1.1760 0.3218 2.3947
F -0.0070 2.1250 2.3336
F 0.9703 0.2178 2.5640
H 1.4416 -0.0289 -1.8404
H 0.8025 -1.6755 -1.9062
H 1.2414 -1.0569 0.4052
H -1.5227 -1.2149 -0.0453
H -0.8163 1.1679 0.0050
H 0.9244 1.3978 0.1593